Reaction enthalpies from bond strengths (calculated, isolated molecules, 298.15 K, bond dissociation enthalpies in kcal/mol, from a machine-learned potential, ±0.5 kcal/mol):

C=CC1CC(C=O)CO1 + ammonia (N) → C=CN + O=CC1CCOC1
Broken: C-C in C=CC1CC(C=O)CO1 96.4, N-H in ammonia (N) 107.2
Formed: C-N in C=CN 102.1, C-H in O=CC1CCOC1 94.1
ΔH = 203.6 - 196.2 = 7.4 kcal/mol

C=CC1CC(SC)CO1 + chloromethane (CCl) → methane (C) + C=CC1CC(Cl)(SC)CO1
Broken: H-C in C=CC1CC(SC)CO1 92.2, C-Cl in chloromethane (CCl) 83.6
Formed: H-C in methane (C) 104.7, C-Cl in C=CC1CC(Cl)(SC)CO1 77.2
ΔH = 175.8 - 181.9 = -6.1 kcal/mol